Relaxed molecules, computed positions (Å). Atoms in no particular order

atom x y z
H1 0.410 1.172 3.063
H2 1.543 -1.867 -4.745
N3 2.495 -2.670 -3.111
C4 -0.448 -0.625 -0.702
H5 3.271 -3.367 -1.340
C6 1.548 -2.142 -0.966
H7 -0.681 -0.054 3.712
H8 -1.946 -0.018 1.531
H9 -3.097 2.140 1.957
H10 -0.729 -1.236 0.156
H11 -1.666 1.771 -0.037
H12 1.039 0.483 0.401
H13 1.224 1.113 -1.787
H14 0.271 3.061 0.230
C15 2.487 -2.764 -1.778
C16 -0.252 0.350 2.796
C17 -2.297 1.787 2.609
H18 1.599 -2.263 0.109
C19 1.529 -1.934 -3.664
O20 -0.167 2.721 1.015
H21 -1.750 2.655 2.971
C22 -1.358 0.840 1.869
C23 0.543 -1.372 -1.547
H24 0.351 -0.438 2.342
O25 0.511 1.532 -1.298
H26 -2.751 1.283 3.462
C27 0.545 -1.273 -2.936
C28 -0.818 1.527 0.618
C29 0.151 0.689 -0.205
H30 -1.349 -0.406 -1.277
H31 -0.212 -0.693 -3.447

Bonds of each atom but hydrogen, with their lengths:
N3: C15 1.336, C19 1.334
C4: H10 1.090, C23 1.501, C29 1.527, H30 1.091
C6: C15 1.389, H18 1.083, C23 1.393
C15: N3 1.336, H5 1.082, C6 1.389
C16: H1 1.089, H7 1.089, C22 1.524, H24 1.091
C17: H9 1.091, H21 1.088, C22 1.525, H26 1.090
C19: H2 1.083, N3 1.334, C27 1.391
O20: H14 0.961, C28 1.417
C22: H8 1.094, C16 1.524, C17 1.525, C28 1.526
C23: C4 1.501, C6 1.393, C27 1.393
O25: H13 0.961, C29 1.426
C27: C19 1.391, C23 1.393, H31 1.082
C28: H11 1.099, O20 1.417, C22 1.526, C29 1.523
C29: C4 1.527, H12 1.095, O25 1.426, C28 1.523

Aromatic bonds: N3:C15, N3:C19, C6:C15, C6:C23, C19:C27, C23:C27

SMILES: CC(C)[C@@H](O)[C@H](O)Cc1ccncc1

Atoms in the order of the SMILES: C16, C22, C17, C28, O20, C29, O25, C4, C23, C27, C19, N3, C15, C6

---

atom x y z
H1 3.190 2.011 -0.155
C2 -0.110 -1.214 0.167
H3 -2.638 -1.772 0.082
H4 -0.396 0.473 1.453
H5 1.978 1.088 -2.117
C6 1.416 1.590 -1.328
C7 0.043 0.924 -1.199
H8 -2.215 -0.632 2.889
C9 -0.530 -0.610 1.470
C10 0.140 -0.549 -0.965
H11 1.271 2.622 -1.652
H12 2.339 0.543 0.328
H13 -0.523 1.390 -0.395
C14 -2.866 -1.483 1.099
H15 0.137 -0.965 2.261
C16 -1.947 -0.916 1.877
O17 0.557 -1.181 -2.111
C18 2.204 1.565 -0.027
H19 -0.008 -2.296 0.152
H20 -0.520 1.070 -2.123
H21 0.659 -2.118 -1.924
H22 -3.867 -1.663 1.462
H23 1.684 2.122 0.754

Bonds of each atom but hydrogen, with their lengths:
C2: C9 1.496, C10 1.336, H19 1.087
C6: H5 1.091, C7 1.531, H11 1.091, C18 1.521
C7: C6 1.531, C10 1.495, H13 1.088, H20 1.092
C9: C2 1.496, H4 1.091, H15 1.094, C16 1.506
C10: C2 1.336, C7 1.495, O17 1.374
C14: H3 1.082, C16 1.331, H22 1.080
C16: H8 1.085, C9 1.506, C14 1.331
O17: C10 1.374, H21 0.961
C18: H1 1.090, C6 1.521, H12 1.090, H23 1.091

Double bonds: C2=C10, C14=C16

SMILES: C=CC/C=C(/O)CCC

Atoms in the order of the SMILES: C14, C16, C9, C2, C10, O17, C7, C6, C18

---

atom x y z
H1 -0.248 -1.414 -1.517
H2 2.075 1.769 -2.234
C3 -1.622 0.920 2.708
C4 -0.425 0.203 0.719
H5 -2.744 -0.009 4.841
H6 2.060 0.125 -4.082
H7 2.111 1.017 0.128
C8 -1.509 -0.351 3.269
H9 3.355 0.592 -1.997
C10 -0.450 -0.362 -1.741
H11 -0.740 -2.333 2.969
H12 -0.138 1.007 -3.367
H13 1.951 -0.654 -0.383
H14 -1.534 -0.242 -1.745
H15 0.192 -1.856 0.756
C16 0.134 -0.020 -3.108
C17 -1.087 1.184 1.454
H18 -2.127 1.704 3.258
C19 1.686 0.375 -0.646
H20 -0.081 1.551 -0.871
C21 -0.846 -1.342 2.545
C22 -0.316 -1.065 1.293
H23 -0.301 -0.665 -3.874
H24 1.924 -1.195 -2.932
H25 -1.190 2.179 1.036
C26 0.159 0.508 -0.638
H27 -2.226 -1.578 4.716
N28 -1.989 -0.612 4.560
C29 2.271 0.715 -2.012
C30 1.653 -0.149 -3.106

Bonds of each atom but hydrogen, with their lengths:
C3: C8 1.394, C17 1.389, H18 1.083
C4: C17 1.393, C22 1.396, C26 1.508
C8: C3 1.394, C21 1.395, N28 1.402
C10: H1 1.094, H14 1.091, C16 1.525, C26 1.531
C16: C10 1.525, H12 1.094, H23 1.092, C30 1.524
C17: C3 1.389, C4 1.393, H25 1.084
C19: H7 1.092, H13 1.095, C26 1.533, C29 1.524
C21: C8 1.395, H11 1.083, C22 1.387
C22: C4 1.396, H15 1.083, C21 1.387
C26: C4 1.508, C10 1.531, C19 1.533, H20 1.095
N28: H5 1.006, C8 1.402, H27 1.007
C29: H2 1.095, H9 1.091, C19 1.524, C30 1.525
C30: H6 1.092, C16 1.524, H24 1.094, C29 1.525

Aromatic bonds: C3:C8, C3:C17, C4:C17, C4:C22, C8:C21, C21:C22

SMILES: Nc1ccc(C2CCCCC2)cc1

Atoms in the order of the SMILES: N28, C8, C3, C17, C4, C26, C19, C29, C30, C16, C10, C22, C21

---

atom x y z
H1 -3.051 -0.528 -2.740
H2 -3.894 -1.291 -1.394
H3 -0.933 -2.818 -2.646
C4 2.798 2.023 0.470
C5 -1.572 -1.135 0.941
S6 1.768 1.991 -1.042
H7 1.661 3.554 1.529
H8 -1.796 -3.541 -1.290
H9 -2.328 -1.850 1.267
H10 -0.080 -3.153 -1.140
H11 1.214 2.295 3.567
C12 3.387 0.708 0.717
C13 2.034 2.546 1.653
H14 3.601 2.715 0.212
H15 -1.849 -0.157 1.339
C16 -1.027 -2.814 -1.559
C17 0.568 0.802 -0.565
C18 -0.142 0.086 -1.444
C19 1.784 1.854 2.762
N20 3.815 -0.344 0.935
H21 -3.399 0.401 -1.284
H22 2.148 0.844 2.894
H23 -0.623 -1.429 1.391
H24 0.087 0.214 -2.500
H25 0.409 0.726 0.506
C26 -3.104 -0.583 -1.652
Si27 -1.470 -1.115 -0.923

Bonds of each atom but hydrogen, with their lengths:
C4: S6 1.830, C12 1.462, C13 1.502, H14 1.091
C5: H9 1.090, H15 1.092, H23 1.091, Si27 1.867
S6: C4 1.830, C17 1.755
C12: C4 1.462, N20 1.156
C13: C4 1.502, H7 1.082, C19 1.331
C16: H3 1.091, H8 1.092, H10 1.090, Si27 1.867
C17: S6 1.755, C18 1.338, H25 1.085
C18: C17 1.338, H24 1.088, Si27 1.865
C19: H11 1.080, C13 1.331, H22 1.082
N20: C12 1.156
C26: H1 1.091, H2 1.092, H21 1.091, Si27 1.867
Si27: C5 1.867, C16 1.867, C18 1.865, C26 1.867

Double bonds: C13=C19, C17=C18
Triple bond: C12#N20

SMILES: C=C[C@@H](C#N)S/C=C/[Si](C)(C)C

Atoms in the order of the SMILES: C19, C13, C4, C12, N20, S6, C17, C18, Si27, C5, C16, C26